## Computed conformers of CCOc1cc2sncc2cc1/C=C\Cl (isolated molecules, atoms numbered as in the SMILES, hydrogens last, machine-learned potential, ±0.1 kcal/mol)

conformer: shape | relative energy (kcal/mol)
1: C1-C2-O3-C4 -179°; C2-O3-C4-C5 -2°; C11-C12-C13-C14 -35° | 0.00
2: C1-C2-O3-C4 78°; C2-O3-C4-C5 5°; C11-C12-C13-C14 37° | 1.30
3: C1-C2-O3-C4 -175°; C2-O3-C4-C5 -100°; C11-C12-C13-C14 38° | 2.78